# Computed bond strengths of CC(C)(C)C(C)(O)C#N (isolated molecules, 298.15 K, ±0.5 kcal/mol)

bond	radicals formed	bond dissociation enthalpy (kcal/mol)
C-C	[CH3] + C[C](C)C(C)(O)C#N	87.0
C-C	C[C](C)C + C[C](O)C#N	73.6
C-C	CC(C)(C)[C](O)C#N + [CH3]	76.9
C-O	C[C](C#N)C(C)(C)C + [OH]	84.7
C-C	C[C](O)C(C)(C)C + [C]#N	113.6
C-H	[CH2]C(C)(C)C(C)(O)C#N + [H]	101.8
C-H	[CH2]C(O)(C#N)C(C)(C)C + [H]	102.5
O-H	CC(C)(C)C(C)([O])C#N + [H]	107.1